**Calculated bond strengths (isolated molecules, 298.15 K, ±1.8 kJ/mol)**

**CCCOCOC**

bond: radicals formed; bond dissociation enthalpy (kJ/mol)
C-O: CCCOC[O] + [CH3] (methyl radical); 349
C-O: [CH2]CC + COC[O]; 358
C-C: [CH2]C (ethyl radical) + [CH2]OCOC; 364
C-O: [CH2]OCCC + C[O] (methoxy radical); 371
C-O: CCC[O] + [CH2]OC; 372
C-C: [CH3] (methyl radical) + [CH2]COCOC; 379
C-H: CC[CH]OCOC + [H] (hydrogen atom); 402
C-H: [CH2]OCOCCC + [H] (hydrogen atom); 406
C-H: CCCO[CH]OC + [H] (hydrogen atom); 406
C-H: C[CH]COCOC + [H] (hydrogen atom); 418
C-H: [CH2]CCOCOC + [H] (hydrogen atom); 425

**CC(C)CC(C)(C)C**

C-C: [CH2]C(C)C + C[C](C)C (tert-butyl radical); 350
C-C: C[C](C)CC(C)C + [CH3] (methyl radical); 353
C-C: C[CH]C (isopropyl radical) + [CH2]C(C)(C)C; 356
C-C: [CH3] (methyl radical) + C[CH]CC(C)(C)C; 358
C-H: C[C](C)CC(C)(C)C + [H] (hydrogen atom); 395
C-H: CC(C)[CH]C(C)(C)C + [H] (hydrogen atom); 408
C-H: [CH2]C(C)CC(C)(C)C + [H] (hydrogen atom); 423
C-H: [CH2]C(C)(C)CC(C)C + [H] (hydrogen atom); 423

**FC(F)(F)N1CC1Cl**

C-Cl: FC(F)(F)N1[CH]C1 + [Cl] (chlorine atom); 372
C-N: F[C](F)F + ClC1C[N]1; 393
C-H: FC(F)(F)N1C[C]1Cl + [H] (hydrogen atom); 442
C-H: FC(F)(F)N1[CH]C1Cl + [H] (hydrogen atom); 450
C-F: [F] (fluorine atom) + F[C](F)N1CC1Cl; 526

**Fc1ccccc1 (fluorobenzene)**

C-H: Fc1c[c]ccc1 + [H] (hydrogen atom); 473
C-H: Fc1cc[c]cc1 + [H] (hydrogen atom); 476
C-H: Fc1[c]cccc1 + [H] (hydrogen atom); 482
C-F: [F] (fluorine atom) + [c]1ccccc1 (phenyl radical); 530

**CSCSSCBr**

C-S: [CH2]SC + [S]SCBr; 226
C-S: CSCS[S] + [CH2]Br; 244
C-Br: [CH2]SSCSC + [Br] (bromine atom); 269
S-S: CSC[S] + [S]CBr; 280
C-S: C[S] + [CH2]SSCBr; 288
C-S: [CH3] (methyl radical) + [S]CSSCBr; 315
C-H: CS[CH]SSCBr + [H] (hydrogen atom); 372
C-H: CSCSS[CH]Br + [H] (hydrogen atom); 394
C-H: [CH2]SCSSCBr + [H] (hydrogen atom); 397

**O=C(CF)NCS**

C-S: [CH2]NC(=O)CF + [SH] (sulfanyl radical); 287
S-H: O=C(CF)NC[S] + [H] (hydrogen atom); 370
C-C: O=[C]NCS + [CH2]F; 376
C-H: O=C(CF)N[CH]S + [H] (hydrogen atom); 386
C-N: [NH]C(=O)CF + [CH2]S; 395
C-H: O=C([CH]F)NCS + [H] (hydrogen atom); 398
C-N: O=[C]CF + [NH]CS; 417
C-F: [CH2]C(=O)NCS + [F] (fluorine atom); 452
N-H: O=C(CF)[N]CS + [H] (hydrogen atom); 467

**CC(=O)NC(C)C=O**

C-C: CC(=O)N[CH]C=O + [CH3] (methyl radical); 296
C-C: C[CH]NC(C)=O + [CH]=O (formyl radical); 328
C-H: C[C](C=O)NC(C)=O + [H] (hydrogen atom); 330
C-N: CC([NH])=O + C[CH]C=O; 364
C-C: [CH3] (methyl radical) + CC(C=O)N[C]=O; 373
C-H: CC(=O)NC(C)[C]=O + [H] (hydrogen atom); 383
C-N: C[C]=O (acetyl radical) + CC([NH])C=O; 411
C-H: [CH2]C(=O)NC(C)C=O + [H] (hydrogen atom); 412
C-H: [CH2]C(C=O)NC(C)=O + [H] (hydrogen atom); 432
N-H: CC(=O)[N]C(C)C=O + [H] (hydrogen atom); 457